## Geometry and vibrations, computed (gas phase, Å, at the energy minimum)

### CC/C=N/CC#N, C5H8N2

15
C5H8N2
C -2.01 -0.57 -0.74
C -1.53 -0.26 0.66
C -0.11 0.22 0.73
N 0.61 0.35 -0.31
C 1.97 0.81 -0.08
C 2.93 -0.19 -0.55
N 3.70 -0.98 -0.90
H -1.96 0.31 -1.37
H -1.39 -1.34 -1.20
H -3.04 -0.92 -0.71
H -2.15 0.50 1.14
H -1.60 -1.14 1.31
H 0.28 0.44 1.73
H 2.13 1.72 -0.66
H 2.18 1.03 0.97

Frequencies (harmonic, cm-1): 53, 83, 172, 201, 251, 294, 356, 386, 522, 659, 751, 900, 908, 972, 993, 1033, 1088, 1124, 1137, 1256, 1293, 1361, 1389, 1404, 1428, 1473, 1483, 1501, 1509, 1729, 2303, 3002, 3007, 3031, 3057, 3059, 3095, 3135, 3140
Zero-point energy: 78.0 kcal/mol
Entropy at 298.15 K (vibrations below 60 cm^-1 counted as 60): 367.8 J/(mol K)
Rotational constants (GHz): 6.932, 1.170, 1.088

### CC/C=N\CC#N, C5H8N2

15
C5H8N2
C 1.79 0.61 0.37
C 0.78 0.25 -0.72
C -0.49 1.01 -0.53
N -1.66 0.61 -0.23
C -1.86 -0.83 -0.05
C -1.12 -1.36 1.11
N -0.52 -1.74 2.01
H 2.75 0.11 0.19
H 1.97 1.68 0.40
H 1.43 0.29 1.35
H 1.19 0.52 -1.70
H 0.61 -0.83 -0.73
H -0.40 2.09 -0.65
H -2.92 -1.01 0.11
H -1.56 -1.40 -0.94

Frequencies (harmonic, cm-1): 70, 92, 147, 215, 271, 307, 345, 463, 553, 654, 790, 867, 908, 961, 988, 1010, 1039, 1109, 1178, 1253, 1290, 1336, 1354, 1410, 1421, 1494, 1498, 1509, 1517, 1714, 2293, 3045, 3048, 3053, 3096, 3112, 3121, 3129, 3139
Zero-point energy: 78.3 kcal/mol
Entropy at 298.15 K (vibrations below 60 cm^-1 counted as 60): 363.1 J/(mol K)
Rotational constants (GHz): 3.509, 2.284, 1.543

### CC/C=N/CCC, C6H13N

20
C6H13N
C 0.10 -0.22 -2.84
C -0.87 -0.99 -1.96
C -1.02 -0.43 -0.58
N -0.40 0.59 -0.18
C -0.62 1.02 1.19
C 0.70 1.04 1.96
C 1.31 -0.35 2.10
H 0.16 -0.68 -3.82
H 1.09 -0.21 -2.40
H -0.22 0.81 -2.95
H -1.87 -1.03 -2.41
H -0.56 -2.04 -1.86
H -1.71 -0.97 0.09
H -1.34 0.38 1.70
H -1.03 2.03 1.16
H 1.39 1.70 1.45
H 0.51 1.46 2.95
H 1.54 -0.77 1.12
H 2.23 -0.32 2.68
H 0.62 -1.03 2.60

Frequencies (harmonic, cm-1): 51, 78, 127, 174, 202, 245, 285, 320, 403, 477, 625, 749, 786, 879, 897, 934, 943, 976, 1042, 1107, 1121, 1121, 1130, 1179, 1269, 1292, 1305, 1372, 1378, 1387, 1404, 1417, 1424, 1476, 1487, 1497, 1498, 1507, 1508, 1515, 1730, 2960, 2986, 3025, 3034, 3042, 3052, 3052, 3070, 3085, 3110, 3122, 3129, 3135
Zero-point energy: 114.5 kcal/mol
Entropy at 298.15 K (vibrations below 60 cm^-1 counted as 60): 385.7 J/(mol K)
Rotational constants (GHz): 5.102, 1.229, 1.171

### CC/C=N/CCN, C5H12N2

19
C5H12N2
C -0.94 1.99 1.57
C -0.10 0.83 2.08
C 0.59 0.06 1.01
N 0.49 0.35 -0.22
C 1.20 -0.49 -1.17
C 0.22 -1.11 -2.14
N -0.70 -1.98 -1.42
H -1.41 2.52 2.40
H -0.34 2.69 1.01
H -1.73 1.63 0.91
H 0.67 1.19 2.78
H -0.71 0.13 2.66
H 1.20 -0.80 1.33
H 1.91 0.14 -1.72
H 1.76 -1.29 -0.66
H -0.28 -0.30 -2.69
H 0.77 -1.71 -2.87
H -1.33 -2.44 -2.07
H -1.27 -1.43 -0.80

Frequencies (harmonic, cm-1): 53, 79, 151, 174, 217, 255, 282, 348, 413, 500, 628, 751, 856, 886, 900, 913, 951, 1000, 1072, 1110, 1121, 1128, 1148, 1196, 1258, 1292, 1346, 1371, 1386, 1400, 1424, 1432, 1476, 1491, 1498, 1508, 1510, 1655, 1727, 2990, 3002, 3005, 3027, 3052, 3054, 3078, 3084, 3128, 3135, 3504, 3589
Zero-point energy: 108.0 kcal/mol
Entropy at 298.15 K (vibrations below 60 cm^-1 counted as 60): 381.9 J/(mol K)
Rotational constants (GHz): 5.258, 1.246, 1.185